# Conformers (computed, isolated molecules, atoms numbered as in the SMILES, hydrogens last, machine-learned potential, ±0.004 eV)

## Cc1ccc([C@H]2COC(=O)[C@@H]2C(C)(C)C)cc1

| conformer | shape | relative energy (eV) |
| --- | --- | --- |
| 1 | C4-C5-C6-C7 110°; C9-C11-C12-C13 70° | 0.000 |
| 2 | C4-C5-C6-C7 -67°; C9-C11-C12-C13 -171° | 0.000 |
| 3 | C4-C5-C6-C7 129°; C9-C11-C12-C13 60° | 0.037 |

## C=C[C@H]1C[C@@H](S[C@H]2C[C@](C)(OCC)C[C@@H]2Cl)C[C@](S)(C(C)(C)C)C1

| conformer | shape | relative energy (eV) |
| --- | --- | --- |
| 1 | C1-C2-C3-C4 -1°; C4-C5-S6-C7 178°; C5-S6-C7-C8 58°; C8-C9-O11-C12 -52°; C9-O11-C12-C13 -176° | 0.000 |
| 2 | C1-C2-C3-C4 8°; C4-C5-S6-C7 -70°; C5-S6-C7-C8 -179°; C8-C9-O11-C12 66°; C9-O11-C12-C13 -172° | 0.017 |
| 3 | C1-C2-C3-C4 -125°; C4-C5-S6-C7 52°; C5-S6-C7-C8 78°; C8-C9-O11-C12 -178°; C9-O11-C12-C13 170°; C2 on C3 equatorial; S6 on C5 equatorial; S19 on C18 equatorial; C20 on C18 axial | 0.044 |
| 4 | C1-C2-C3-C4 121°; C4-C5-S6-C7 -61°; C5-S6-C7-C8 174°; C8-C9-O11-C12 174°; C9-O11-C12-C13 168° | 0.059 |
| 5 | C1-C2-C3-C4 -5°; C4-C5-S6-C7 -139°; C5-S6-C7-C8 168°; C8-C9-O11-C12 -178°; C9-O11-C12-C13 -111° | 0.085 |

## O=C(Br)C(=O)Oc1ccccc1

| conformer | shape | relative energy (eV) |
| --- | --- | --- |
| 1 | O1-C2-C4-O5 177°; C2-C4-O6-C7 180°; C4-O6-C7-C8 -115° | 0.000 |
| 2 | O1-C2-C4-O5 -162°; C2-C4-O6-C7 -179°; C4-O6-C7-C8 -57° | 0.000 |
| 3 | O1-C2-C4-O5 -73°; C2-C4-O6-C7 -12°; C4-O6-C7-C8 121° | 0.105 |

## N#CC/C=C\C(N)=O

| conformer | shape | relative energy (eV) |
| --- | --- | --- |
| 1 | C2-C3-C4-C5 167°; C4-C5-C6-N7 -174°; C5-C6-N7-H13 177° | 0.000 |
| 2 | C2-C3-C4-C5 -92°; C4-C5-C6-N7 45°; C5-C6-N7-H13 172° | 0.091 |
| 3 | C2-C3-C4-C5 135°; C4-C5-C6-N7 46°; C5-C6-N7-H13 24° | 0.166 |